Interaction energies of N/C=N/N and toluene (Cc1ccccc1), C···C (computed, gas phase, molecules kept rigid in the shapes that they have in contact, zero with the same shapes far apart, machine-learned potential, ±0.004 eV)

| distance (Å) | interaction energy (eV) |
| --- | --- |
| 2.85 | -0.116 |
| 3.05 | -0.233 |
| 3.25 | -0.261 |
| 3.45 | -0.246 |
| 3.65 | -0.216 |
| 3.95 | -0.166 |
| 4.25 | -0.124 |
| 4.75 | -0.076 |
| 5.25 | -0.047 |
| 6.25 | -0.020 |
| 7.25 | -0.010 |
| 9.25 | -0.003 |